# Reaction enthalpies from bond strengths (calculated, gas phase, 298.15 K, bond dissociation enthalpies in kJ/mol, ±2 kJ/mol)

CC(=O)C1CCN(C=O)C(=O)C1 + hydrogen sulfide, S → CC(=O)C1CCN(S)C(=O)C1 + formaldehyde, C=O; broken N-C in CC(=O)C1CCN(C=O)C(=O)C1 414.9, S-H in hydrogen sulfide, S 380.5; formed N-S in CC(=O)C1CCN(S)C(=O)C1 286.5, C-H in formaldehyde, C=O 368.5; ΔH 795.4 - 655.0 = 140.4 kJ/mol